Calculated electron affinities of radicals (gas phase, 298.15 K, ±1.8 kJ/mol):

radical: anion | electron affinity (kJ/mol)
C#CCOCC[O]: C#CCOCC[O-] | 210.9
[C]#CCOCCC: [C-]#CCOCCC | 302.4
[C]#CCOCCO: [C-]#CCOCCO | 319.8
[C]#CCOCCl: [C-]#CCOCCl | 334.8